**Acidities (computed, isolated molecules, 298.15 K, machine-learned potential, ±0.5 kcal/mol)**

CC(C)(C)CC(=O)OCB(O)O

ion formed: atom, deprotonation enthalpy (kcal/mol)
- CC(C)(C)CC(=O)OCB([O-])O: O, 347.7

CC(C)(C)CC(=O)OCC(F)(F)F

- CC(C)(C)[CH-]C(=O)OCC(F)(F)F: C, 359.5

CC(C)(C)CC(=O)OCC(N)=O

- CC(C)(C)CC(=O)OCC([NH-])=O: N, 351.0
- CC(C)(C)[CH-]C(=O)OCC(N)=O: C, 355.2
- CC(C)(C)CC(=O)O[CH-]C(N)=O: C, 368.2

CC(C)(C)CC(=O)OCC1CC1

- CC(C)(C)[CH-]C(=O)OCC1CC1: C, 368.4